Computed conformers (isolated molecules, atoms numbered as in the SMILES, hydrogens last, ±0.1 kcal/mol)

NC/C=C(\O)CCCO:

{"conformer": "1", "shape": "H10-N1-C2-C3 -173°; N1-C2-C3-C4 36°; C3-C4-O5-H15 -11°; C3-C4-C6-C7 -101°; C4-C6-C7-C8 -51°; hydrogen bond O5-H···N1 1.81 Å", "relative_energy_kcal_per_mol": 0.00}
{"conformer": "2", "shape": "H10-N1-C2-C3 -172°; N1-C2-C3-C4 37°; C3-C4-O5-H15 -15°; C3-C4-C6-C7 -126°; C4-C6-C7-C8 51°; hydrogen bond O5-H···N1 1.81 Å", "relative_energy_kcal_per_mol": 1.37}
{"conformer": "3", "shape": "H10-N1-C2-C3 -173°; N1-C2-C3-C4 37°; C3-C4-O5-H15 -12°; C3-C4-C6-C7 -124°; C4-C6-C7-C8 62°; hydrogen bond O5-H···N1 1.84 Å", "relative_energy_kcal_per_mol": 1.97}
{"conformer": "4", "shape": "H10-N1-C2-C3 -173°; N1-C2-C3-C4 36°; C3-C4-O5-H15 -11°; C3-C4-C6-C7 116°; C4-C6-C7-C8 178°; hydrogen bond O5-H···N1 1.84 Å", "relative_energy_kcal_per_mol": 2.01}
{"conformer": "5", "shape": "H10-N1-C2-C3 -174°; N1-C2-C3-C4 38°; C3-C4-O5-H15 -13°; C3-C4-C6-C7 100°; C4-C6-C7-C8 62°; hydrogen bond O5-H···N1 1.85 Å", "relative_energy_kcal_per_mol": 3.00}

NC/C=C(\O)CCO:

{"conformer": "1", "shape": "H9-N1-C2-C3 70°; N1-C2-C3-C4 37°; C3-C4-O5-H14 -12°; C3-C4-C6-C7 120°; C4-C6-C7-O8 71°; hydrogen bond O5-H···N1 1.81 Å", "relative_energy_kcal_per_mol": 0.00}
{"conformer": "2", "shape": "H9-N1-C2-C3 69°; N1-C2-C3-C4 34°; C3-C4-O5-H14 -12°; C3-C4-C6-C7 -106°; C4-C6-C7-O8 65°; hydrogen bond O5-H···N1 1.84 Å", "relative_energy_kcal_per_mol": 0.72}
{"conformer": "3", "shape": "H9-N1-C2-C3 69°; N1-C2-C3-C4 37°; C3-C4-O5-H14 -12°; C3-C4-C6-C7 112°; C4-C6-C7-O8 178°; hydrogen bond O5-H···N1 1.84 Å", "relative_energy_kcal_per_mol": 2.18}
{"conformer": "4", "shape": "H9-N1-C2-C3 67°; N1-C2-C3-C4 38°; C3-C4-O5-H14 -14°; C3-C4-C6-C7 120°; C4-C6-C7-O8 -66°; hydrogen bond O5-H···N1 1.85 Å", "relative_energy_kcal_per_mol": 2.22}
{"conformer": "5", "shape": "H9-N1-C2-C3 -173°; N1-C2-C3-C4 38°; C3-C4-O5-H14 -12°; C3-C4-C6-C7 116°; C4-C6-C7-O8 179°; hydrogen bond O5-H···N1 1.85 Å", "relative_energy_kcal_per_mol": 2.30}

NC/C=C(/O)CCl:

{"conformer": "1", "shape": "H8-N1-C2-C3 55°; N1-C2-C3-C4 64°; C3-C4-O5-H13 -158°; C3-C4-C6-Cl7 133°", "relative_energy_kcal_per_mol": 0.00}
{"conformer": "2", "shape": "H8-N1-C2-C3 -176°; N1-C2-C3-C4 -124°; C3-C4-O5-H13 -154°; C3-C4-C6-Cl7 130°", "relative_energy_kcal_per_mol": 0.38}
{"conformer": "3", "shape": "H8-N1-C2-C3 65°; N1-C2-C3-C4 -111°; C3-C4-O5-H13 -6°; C3-C4-C6-Cl7 96°", "relative_energy_kcal_per_mol": 0.41}
{"conformer": "4", "shape": "H8-N1-C2-C3 -56°; N1-C2-C3-C4 99°; C3-C4-O5-H13 4°; C3-C4-C6-Cl7 -92°", "relative_energy_kcal_per_mol": 0.55}
{"conformer": "5", "shape": "H8-N1-C2-C3 64°; N1-C2-C3-C4 -117°; C3-C4-O5-H13 153°; C3-C4-C6-Cl7 -126°", "relative_energy_kcal_per_mol": 0.70}